Calculated bond dissociation enthalpies (gas phase, 298.15 K, from a machine-learned potential, ±0.5 kcal/mol)

C=C(F)COC=CS(C)=O:

bond: radicals formed; bond dissociation enthalpy (kcal/mol)
C-F: C=[C]COC=CS(C)=O + fluorine atom ([F]); 123.9
C-H: [CH]=C(F)COC=CS(C)=O + hydrogen atom ([H]); 115.5
C-H: C=C(F)CO[C]=CS(C)=O + hydrogen atom ([H]); 109.9
C-H: C=C(F)COC=[C]S(C)=O + hydrogen atom ([H]); 107.5
C-H: [CH2]S(=O)C=COCC(=C)F + hydrogen atom ([H]); 102.9
C-C: C=[C]F + [CH2]OC=CS(C)=O; 102.1
C-O: C=C(F)C[O] + [CH]=CS(C)=O; 99.9
C-H: C=C(F)[CH]OC=CS(C)=O + hydrogen atom ([H]); 86.1
C-S: [CH]=COCC(=C)F + C[S]=O; 66.0
C-S: C=C(F)COC=C[S]=O + methyl radical ([CH3]); 51.0
C-O: [CH2]C(=C)F + CS(=O)C=C[O]; 50.1

CC(=O)OCC(=O)CCCO:

O-H: CC(=O)OCC(=O)CCC[O] + hydrogen atom ([H]); 104.4
C-O: acetyl radical (C[C]=O) + [O]CC(=O)CCCO; 99.7
C-H: [CH2]C(=O)OCC(=O)CCCO + hydrogen atom ([H]); 98.8
C-H: CC(=O)OCC(=O)C[CH]CO + hydrogen atom ([H]); 97.4
C-O: [CH2]CCC(=O)COC(C)=O + hydroxyl radical ([OH]); 95.0
C-C: methyl radical ([CH3]) + O=[C]OCC(=O)CCCO; 95.0
C-H: CC(=O)OCC(=O)CC[CH]O + hydrogen atom ([H]); 92.6
C-H: CC(=O)OCC(=O)[CH]CCO + hydrogen atom ([H]); 91.5
C-H: CC(=O)O[CH]C(=O)CCCO + hydrogen atom ([H]); 89.2
C-C: [CH2]CC(=O)COC(C)=O + [CH2]O; 87.3
C-C: CC(=O)OC[C]=O + [CH2]CCO; 86.0
C-C: [CH2]C(=O)COC(C)=O + [CH2]CO; 85.4
C-C: [CH2]OC(C)=O + O=[C]CCCO; 82.1
C-O: CC([O])=O + [CH2]C(=O)CCCO; 82.1

C#CCN=C(CC1CCC1)OC:

C-H: [C]#CCN=C(CC1CCC1)OC + hydrogen atom ([H]); 133.0
C-C: [C]#C + [CH2]N=C(CC1CCC1)OC; 112.3
C-H: C#CCN=C(CC1[CH]CC1)OC + hydrogen atom ([H]); 100.6
C-H: C#CCN=C(CC1C[CH]C1)OC + hydrogen atom ([H]); 100.3
C-H: C#CCN=C(CC1CCC1)O[CH2] + hydrogen atom ([H]); 99.2
C-H: C#CCN=C(C[C]1CCC1)OC + hydrogen atom ([H]); 98.2
C-O: C#CCN=[C]CC1CCC1 + methoxy radical (C[O]); 96.4
C-C: C#CCN=[C]OC + [CH2]C1CCC1; 94.2
C-H: C#CCN=C([CH]C1CCC1)OC + hydrogen atom ([H]); 91.7
C-C: C#CCN=C([CH2])OC + [CH]1CCC1; 84.3
C-H: C#C[CH]N=C(CC1CCC1)OC + hydrogen atom ([H]); 80.3
C-O: C#CCN=C([O])CC1CCC1 + methyl radical ([CH3]); 73.1
C-N: C#C[CH2] + COC(=[N])CC1CCC1; 66.8

NC(=O)CC(N)CCc1ccccc1:

N-H: [NH]C(=O)CC(N)CCc1ccccc1 + hydrogen atom ([H]); 114.3
C-H: NC(=O)CC(N)CCc1cc[c]cc1 + hydrogen atom ([H]); 112.9
C-H: NC(=O)CC(N)CCc1c[c]ccc1 + hydrogen atom ([H]); 112.4
C-H: NC(=O)CC(N)CCc1[c]cccc1 + hydrogen atom ([H]); 112.0
C-C: [CH2]CC(N)CC(N)=O + phenyl radical ([c]1ccccc1); 102.8
C-N: amino radical ([NH2]) + NC(C[C]=O)CCc1ccccc1; 100.4
N-H: [NH]C(CCc1ccccc1)CC(N)=O + hydrogen atom ([H]); 100.3
C-H: NC(=O)CC(N)[CH]Cc1ccccc1 + hydrogen atom ([H]); 99.2
C-H: NC(=O)[CH]C(N)CCc1ccccc1 + hydrogen atom ([H]); 96.7
C-H: N[C](CCc1ccccc1)CC(N)=O + hydrogen atom ([H]); 91.9
C-C: N[C]=O + [CH2]C(N)CCc1ccccc1; 90.1
C-H: NC(=O)CC(N)C[CH]c1ccccc1 + hydrogen atom ([H]); 88.1
C-N: NC(=O)C[CH]CCc1ccccc1 + amino radical ([NH2]); 87.4
C-C: N[CH]CC(N)=O + [CH2]Cc1ccccc1; 84.0
C-C: [CH2]C(N)=O + N[CH]CCc1ccccc1; 82.1
C-C: [CH2]C(N)CC(N)=O + benzyl radical ([CH2]c1ccccc1); 78.7

CC1CC1C(=O)O:

C-H: CC1[CH]C1C(=O)O + hydrogen atom ([H]); 110.4
O-H: CC1CC1C([O])=O + hydrogen atom ([H]); 109.5
C-O: CC1CC1[C]=O + hydroxyl radical ([OH]); 109.5
C-H: CC1C[C]1C(=O)O + hydrogen atom ([H]); 108.5
C-H: C[C]1CC1C(=O)O + hydrogen atom ([H]); 106.3
C-C: CC1[CH]C1 + O=[C]O; 104.6
C-C: methyl radical ([CH3]) + O=C(O)C1[CH]C1; 99.9
C-H: [CH2]C1CC1C(=O)O + hydrogen atom ([H]); 98.8

N#CC1CC(Br)C(=O)O1:

C-C: [C]#N + O=C1O[CH]CC1Br; 112.5
C-H: N#CC1[CH]C(Br)C(=O)O1 + hydrogen atom ([H]); 98.6
C-H: N#CC1C[C](Br)C(=O)O1 + hydrogen atom ([H]); 92.5
C-H: N#C[C]1CC(Br)C(=O)O1 + hydrogen atom ([H]); 89.5
C-Br: N#CC1C[CH]C(=O)O1 + bromine atom ([Br]); 61.9

COc1cnc(C)nc1:

C-H: COc1[c]nc(C)nc1 + hydrogen atom ([H]); 104.5
C-C: COc1cn[c]nc1 + methyl radical ([CH3]); 103.2
C-O: methoxy radical (C[O]) + Cc1nc[c]cn1; 101.6
C-H: [CH2]Oc1cnc(C)nc1 + hydrogen atom ([H]); 98.1
C-H: [CH2]c1ncc(OC)cn1 + hydrogen atom ([H]); 91.6
C-O: methyl radical ([CH3]) + Cc1ncc([O])cn1; 65.6

CC(=O)Oc1ncc([N+](=O)[O-])cn1:

C-H: CC(=O)Oc1n[c]c([N+](=O)[O-])cn1 + hydrogen atom ([H]); 109.9
C-O: CC([O])=O + O=[N+]([O-])c1cn[c]nc1; 101.7
C-H: [CH2]C(=O)Oc1ncc([N+](=O)[O-])cn1 + hydrogen atom ([H]); 98.8
C-C: methyl radical ([CH3]) + O=[C]Oc1ncc([N+](=O)[O-])cn1; 94.0
C-O: acetyl radical (C[C]=O) + [O]c1ncc([N+](=O)[O-])cn1; 89.1
C-N: CC(=O)Oc1nc[c]cn1 + O=[N+][O-]; 71.3